## Bond strengths of Cc1cnc(S(C)(=O)=O)cn1, calculated (gas phase, 298.15 K, machine-learned potential, ±2 kJ/mol)

| bond | radicals formed | bond dissociation enthalpy (kJ/mol) |
| --- | --- | --- |
| C-C | methyl radical ([CH3]) + CS(=O)(=O)c1cn[c]cn1 | 425 |
| C-S | Cc1cn[c]cn1 + C[S](=O)=O | 316 |
| C-S | Cc1cnc([S](=O)=O)cn1 + methyl radical ([CH3]) | 305 |
| C-H | [CH2]c1cnc(S(C)(=O)=O)cn1 + hydrogen atom ([H]) | 380 |
| C-H | Cc1[c]nc(S(C)(=O)=O)cn1 + hydrogen atom ([H]) | 452 |
| C-H | [CH2]S(=O)(=O)c1cnc(C)cn1 + hydrogen atom ([H]) | 438 |
| C-H | Cc1cnc(S(C)(=O)=O)[c]n1 + hydrogen atom ([H]) | 459 |